**Bond dissociation enthalpy by substituent (calculated, gas phase, 298.15 K, machine-learned potential, ±2 kJ/mol)**

substituent,molecule,product,bond dissociation enthalpy (kJ/mol)
bromo,CCCC(Br)CO,[CH2]C(Br)CCC + [OH],391.5
H,CCCCCO,[CH2]CCCC + [OH],392.6
isopropenyl,C=C(C)C(CO)CCC,[CH2]C(CCC)C(=C)C + [OH],398.0
2-oxopropyl,CCCC(CO)CC(C)=O,[CH2]C(CCC)CC(C)=O + [OH],398.8
methylthio,CCCC(CO)SC,[CH2]C(CCC)SC + [OH],398.8
4-aminophenyl,CCCC(CO)c1ccc(N)cc1,[CH2]C(CCC)c1ccc(N)cc1 + [OH],400.1
aminomethyl,CCCC(CN)CO,[CH2]C(CN)CCC + [OH],404.5
amino,CCCC(N)CO,[CH2]C(N)CCC + [OH],406.1

substituent,molecule,product,bond dissociation enthalpy (kJ/mol)
tert-butyl,COC(O)C(=O)CC(C)(C)C,CO[C](O)C(=O)CC(C)(C)C + [H],325.3
hydroxy,COC(O)C(=O)CO,CO[C](O)C(=O)CO + [H],326.4
carbamoyl,COC(O)C(=O)CC(N)=O,CO[C](O)C(=O)CC(N)=O + [H],328.4
isopropyl,COC(O)C(=O)CC(C)C,CO[C](O)C(=O)CC(C)C + [H],328.7
H,COC(O)C(C)=O,CO[C](O)C(C)=O + [H],329.8
2-thienyl,COC(O)C(=O)Cc1cccs1,CO[C](O)C(=O)Cc1cccs1 + [H],331.2
dihydroxyboryl,COC(O)C(=O)CB(O)O,CO[C](O)C(=O)CB(O)O + [H],343.9

substituent,molecule,product,bond dissociation enthalpy (kJ/mol)
dimethylamino,CC(=O)Nc1cccc(N(C)C)c1,[CH2]C(=O)Nc1cccc(N(C)C)c1 + [H],409.2
amino,CC(=O)Nc1cccc(N)c1,[CH2]C(=O)Nc1cccc(N)c1 + [H],409.4
hydroxy,CC(=O)Nc1cccc(O)c1,[CH2]C(=O)Nc1cccc(O)c1 + [H],409.6
carbamoyl,CC(=O)Nc1cccc(C(N)=O)c1,[CH2]C(=O)Nc1cccc(C(N)=O)c1 + [H],409.7
hydroxymethyl,CC(=O)Nc1cccc(CO)c1,[CH2]C(=O)Nc1cccc(CO)c1 + [H],409.7
acetoxy,CC(=O)Nc1cccc(OC(C)=O)c1,[CH2]C(=O)Nc1cccc(OC(C)=O)c1 + [H],409.8
acetyl,CC(=O)Nc1cccc(C(C)=O)c1,[CH2]C(=O)Nc1cccc(C(C)=O)c1 + [H],409.8
chloro,CC(=O)Nc1cccc(Cl)c1,[CH2]C(=O)Nc1cccc(Cl)c1 + [H],409.9
bromo,CC(=O)Nc1cccc(Br)c1,[CH2]C(=O)Nc1cccc(Br)c1 + [H],410.0
trifluoromethyl,CC(=O)Nc1cccc(C(F)(F)F)c1,[CH2]C(=O)Nc1cccc(C(F)(F)F)c1 + [H],410.1
cyano,CC(=O)Nc1cccc(C#N)c1,[CH2]C(=O)Nc1cccc(C#N)c1 + [H],410.2
cyclopropyl,CC(=O)Nc1cccc(C2CC2)c1,[CH2]C(=O)Nc1cccc(C2CC2)c1 + [H],411.0